Bond dissociation enthalpies (calculated, gas phase, 298.15 K, some bonds left out, from a machine-learned potential, ±0.4 kcal/mol)

**C=CBr**

bond  radicals formed                               bond dissociation enthalpy (kcal/mol)
C-H   [CH]=CBr + hydrogen atom ([H])                110.1
C-H   C=[C]Br + hydrogen atom ([H])                 108.3
C-Br  vinyl radical ([CH]=C) + bromine atom ([Br])  79.8

**propene (C=CC)**

bond  radicals formed                                  bond dissociation enthalpy (kcal/mol)
C-H   [CH]=CC + hydrogen atom ([H])                    111.2
C-H   C=[C]C + hydrogen atom ([H])                     107.6
C-C   vinyl radical ([CH]=C) + methyl radical ([CH3])  101.1
C-H   allyl radical ([CH2]C=C) + hydrogen atom ([H])   87.4

**acrylonitrile (C=CC#N)**

bond  radicals formed                  bond dissociation enthalpy (kcal/mol)
C-C   vinyl radical ([CH]=C) + [C]#N   131.2
C-H   [CH]=CC#N + hydrogen atom ([H])  113.4
C-H   C=[C]C#N + hydrogen atom ([H])   106.3

**acrylic acid (C=CC(=O)O)**

bond  radicals formed                     bond dissociation enthalpy (kcal/mol)
C-H   C=[C]C(=O)O + hydrogen atom ([H])   112.4
C-H   [CH]=CC(=O)O + hydrogen atom ([H])  112.2
O-H   C=CC([O])=O + hydrogen atom ([H])   109.8
C-O   C=C[C]=O + hydroxyl radical ([OH])  108.8
C-C   vinyl radical ([CH]=C) + O=[C]O     103.9

**C=CC(=O)OO**

bond  radicals formed                        bond dissociation enthalpy (kcal/mol)
C-H   C=[C]C(=O)OO + hydrogen atom ([H])     113.2
C-H   [CH]=CC(=O)OO + hydrogen atom ([H])    113.1
O-H   C=CC(=O)O[O] + hydrogen atom ([H])     97.6
C-O   C=C[C]=O + [O]O                        82.1
O-O   C=CC([O])=O + hydroxyl radical ([OH])  46.2

**C=CC(F)(F)F**

bond  radicals formed                       bond dissociation enthalpy (kcal/mol)
C-F   C=C[C](F)F + fluorine atom ([F])      115.7
C-H   C=[C]C(F)(F)F + hydrogen atom ([H])   113.3
C-H   [CH]=CC(F)(F)F + hydrogen atom ([H])  112.8
C-C   vinyl radical ([CH]=C) + F[C](F)F     108.9

**vinylcyclobutane (C=CC1CCC1)**

bond  radicals formed                     bond dissociation enthalpy (kcal/mol)
C-H   [CH]=CC1CCC1 + hydrogen atom ([H])  111.1
C-H   C=[C]C1CCC1 + hydrogen atom ([H])   107.2
C-C   vinyl radical ([CH]=C) + [CH]1CCC1  101.6
C-H   C=CC1[CH]CC1 + hydrogen atom ([H])  100.6
C-H   C=CC1C[CH]C1 + hydrogen atom ([H])  100.3
C-H   C=C[C]1CCC1 + hydrogen atom ([H])   84.6

**1,3-butadiene (C=CC=C)**

bond  radicals formed                                  bond dissociation enthalpy (kcal/mol)
C-C   vinyl radical ([CH]=C) + vinyl radical ([CH]=C)  115.3
C-H   [CH]=CC=C + hydrogen atom ([H])                  111.8
C-H   C=[C]C=C + hydrogen atom ([H])                   101.4